Reaction enthalpies from bond strengths, calculated (isolated molecules, 298.15 K, bond dissociation enthalpies in kcal/mol, from a machine-learned potential, ±0.6 kcal/mol)

CC(CC1CO1)OC(=O)CC1CC1 + bromine (BrBr) → BrCC1CO1 + CC(Br)OC(=O)CC1CC1: ΔH -2.5 kcal/mol
  broken: C-C in CC(CC1CO1)OC(=O)CC1CC1 87.0, Br-Br in bromine (BrBr) 46.0
  formed: C-Br in BrCC1CO1 68.1, C-Br in CC(Br)OC(=O)CC1CC1 67.4

N#CCOC(=O)C(O)C(N)=O + hydrogen ([H][H]) → N#CCO + NC(=O)C(O)C=O: ΔH 4.1 kcal/mol
  broken: O-C in N#CCOC(=O)C(O)C(N)=O 100.1, H-H in hydrogen ([H][H]) 104.1
  formed: O-H in N#CCO 107.3, C-H in NC(=O)C(O)C=O 92.8

C#Cc1ccc(C(C)=O)cc1 + chloromethane (CCl) → propyne (C#CC) + CC(=O)c1ccc(Cl)cc1: ΔH 0.2 kcal/mol
  broken: C-C in C#Cc1ccc(C(C)=O)cc1 139.7, C-Cl in chloromethane (CCl) 83.6
  formed: C-C in propyne (C#CC) 126.2, C-Cl in CC(=O)c1ccc(Cl)cc1 96.9

NCc1cc2cccc(CO)c2[nH]1 + water (O) → OCO + NCc1cc2ccccc2[nH]1: ΔH 8.6 kcal/mol
  broken: C-C in NCc1cc2cccc(CO)c2[nH]1 102.1, O-H in water (O) 118.6
  formed: C-O in OCO 98.7, C-H in NCc1cc2ccccc2[nH]1 113.4